Bond strengths, calculated (isolated molecules, 298.15 K, some bonds left out, from a machine-learned potential, ±0.5 kcal/mol):

O=C(C=CC(O)c1ccc(Cl)cc1)C1CC1:

bond	radicals formed	bond dissociation enthalpy (kcal/mol)
C-H	O=C(C=CC(O)c1c[c]c(Cl)cc1)C1CC1 + [H]	114.4
C-H	O=C(C=CC(O)c1[c]cc(Cl)cc1)C1CC1 + [H]	112.4
C-H	O=C(C=CC(O)c1ccc(Cl)cc1)C1[CH]C1 + [H]	110.5
C-H	O=C([C]=CC(O)c1ccc(Cl)cc1)C1CC1 + [H]	108.2
O-H	[O]C(C=CC(=O)C1CC1)c1ccc(Cl)cc1 + [H]	107.8
C-H	O=C(C=[C]C(O)c1ccc(Cl)cc1)C1CC1 + [H]	107.3
C-H	O=C(C=CC(O)c1ccc(Cl)cc1)[C]1CC1 + [H]	104.9
C-C	O=[C]C1CC1 + [CH]=CC(O)c1ccc(Cl)cc1	97.5
C-Cl	O=C(C=CC(O)c1cc[c]cc1)C1CC1 + [Cl]	97.3
C-C	O=[C]C=CC(O)c1ccc(Cl)cc1 + [CH]1CC1	95.8
C-C	[CH]=CC(=O)C1CC1 + O[CH]c1ccc(Cl)cc1	86.1
C-C	O=C(C=C[CH]O)C1CC1 + Clc1cc[c]cc1	80.7
C-O	O=C(C=C[CH]c1ccc(Cl)cc1)C1CC1 + [OH]	72.1
C-H	O=C(C=C[C](O)c1ccc(Cl)cc1)C1CC1 + [H]	62.2

CN(C)CC(N)C#N:

bond	radicals formed	bond dissociation enthalpy (kcal/mol)
C-C	CN(C)C[CH]N + [C]#N	110.2
N-H	CN(C)CC([NH])C#N + [H]	102.3
C-H	[CH2]N(C)CC(N)C#N + [H]	93.1
C-H	CN(C)[CH]C(N)C#N + [H]	92.4
C-N	C[N]C + [CH2]C(N)C#N	81.1
C-H	CN(C)C[C](N)C#N + [H]	80.3
C-N	CN(C)C[CH]C#N + [NH2]	78.0
C-N	[CH3] + C[N]CC(N)C#N	77.5
C-C	[CH2]N(C)C + N#C[CH]N	66.1

OOC=CCBr:

bond	radicals formed	bond dissociation enthalpy (kcal/mol)
C-H	OOC=[C]CBr + [H]	110.9
C-C	[CH]=COO + [CH2]Br	103.2
O-H	[O]OC=CCBr + [H]	87.7
C-H	OOC=C[CH]Br + [H]	86.0
C-O	[O]O + [CH]=CCBr	83.1
C-Br	[CH2]C=COO + [Br]	55.8
O-O	[OH] + [O]C=CCBr	19.1

COCC(=O)NCO:

bond	radicals formed	bond dissociation enthalpy (kcal/mol)
N-H	COCC(=O)[N]CO + [H]	112.3
O-H	COCC(=O)NC[O] + [H]	107.5
C-N	COCC([NH])=O + [CH2]O	101.3
C-N	COC[C]=O + [NH]CO	100.0
C-H	[CH2]OCC(=O)NCO + [H]	97.2
C-O	[CH2]NC(=O)COC + [OH]	92.4
C-H	COCC(=O)N[CH]O + [H]	92.3
C-H	CO[CH]C(=O)NCO + [H]	88.7
C-C	[CH2]OC + O=[C]NCO	86.5
C-O	[CH3] + [O]CC(=O)NCO	84.1
C-O	C[O] + [CH2]C(=O)NCO	82.5